**Calculated electron affinities of radicals (isolated molecules, 298.15 K, ±0.02 eV)**

radical              anion                 electron affinity (eV)
[CH2]C(=O)NCOC=O     [CH2-]C(=O)NCOC=O     2.032
CC(=O)[N]COC=O       CC(=O)[N-]COC=O       3.275
COC(=O)[CH]OC=O      COC(=O)[CH-]OC=O      1.996
[CH2]S(=O)(=O)COC=O  [CH2-]S(=O)(=O)COC=O  2.674
CS(=O)(=O)[CH]OC=O   CS(=O)(=O)[CH-]OC=O   2.511
[CH2]S(=O)COC=O      [CH2-]S(=O)COC=O      2.289
CS(=O)[CH]OC=O       CS(=O)[CH-]OC=O       2.161